Calculated positions (Å), molecules relaxed and distorted. Atoms in the order of the SMILES, hydrogens last

## Nc1ccc([C@H](O)/C=C\Cl)cc1

Relaxed:
Positions:
N1 1.742 0.897 -3.284
C2 1.019 0.604 -2.126
C3 0.462 -0.661 -1.937
C4 -0.311 -0.926 -0.815
C5 -0.547 0.055 0.142
C6 -1.358 -0.254 1.379
O7 -2.244 0.808 1.719
C8 -0.471 -0.439 2.570
C9 -0.008 -1.594 3.033
Cl10 -0.379 -3.126 2.318
C11 0.011 1.319 -0.049
C12 0.781 1.594 -1.169
H13 2.179 0.098 -3.713
H14 2.391 1.660 -3.186
H15 0.627 -1.434 -2.676
H16 -0.733 -1.915 -0.681
H17 -1.918 -1.177 1.204
H18 -2.754 1.019 0.933
H19 -0.171 0.467 3.082
H20 0.646 -1.671 3.886
H21 -0.167 2.095 0.683
H22 1.200 2.582 -1.309

122.2 kJ/mol higher:
Positions:
N1 1.745 0.872 -3.408
C2 1.047 0.609 -2.078
C3 0.401 -0.670 -1.936
C4 -0.355 -0.913 -0.785
C5 -0.572 0.059 0.143
C6 -1.333 -0.189 1.369
O7 -2.305 0.797 1.688
C8 -0.437 -0.460 2.527
C9 -0.030 -1.591 3.055
Cl10 -0.375 -3.102 2.347
C11 0.037 1.291 -0.083
C12 0.751 1.590 -1.179
H13 2.155 0.092 -3.728
H14 2.387 1.680 -3.244
H15 0.626 -1.413 -2.675
H16 -0.696 -1.860 -0.679
H17 -1.963 -1.173 1.171
H18 -2.741 1.024 0.895
H19 -0.197 0.453 3.085
H20 0.638 -1.688 3.820
H21 -0.121 2.058 0.661
H22 1.163 2.663 -1.359

## COP(=O)(OC)[C@H](C)CCF

Relaxed:
Positions:
C1 2.667 -0.407 -0.579
O2 1.379 0.116 -0.938
P3 0.087 -0.747 -0.598
O4 0.247 -2.173 -0.884
O5 -1.019 0.021 -1.425
C6 -1.093 -0.209 -2.840
C7 -0.383 -0.375 1.099
C8 -1.512 -1.317 1.525
C9 -0.769 1.081 1.370
C10 0.319 2.101 1.134
F11 1.457 1.750 1.861
H12 2.722 -1.463 -0.827
H13 2.843 -0.254 0.484
H14 3.398 0.154 -1.151
H15 -0.236 0.243 -3.334
H16 -2.009 0.261 -3.179
H17 -1.119 -1.278 -3.043
H18 0.512 -0.612 1.684
H19 -1.732 -1.174 2.584
H20 -1.241 -2.356 1.358
H21 -2.419 -1.105 0.959
H22 -1.628 1.354 0.755
H23 -1.087 1.147 2.413
H24 0.611 2.156 0.089
H25 0.006 3.085 1.480

179.6 kJ/mol higher:
Positions:
C1 2.657 -0.385 -0.552
O2 1.306 0.145 -1.024
P3 0.132 -0.783 -0.626
O4 0.340 -2.258 -0.945
O5 -0.982 -0.025 -1.393
C6 -1.161 -0.217 -2.786
C7 -0.417 -0.384 1.050
C8 -1.549 -1.368 1.514
C9 -0.819 1.079 1.359
C10 0.272 2.095 1.088
F11 1.379 1.777 1.794
H12 2.691 -1.478 -0.859
H13 2.876 -0.247 0.529
H14 3.358 0.190 -1.193
H15 -0.269 0.294 -3.338
H16 -2.007 0.293 -3.156
H17 -1.092 -1.270 -3.060
H18 0.511 -0.665 1.724
H19 -1.782 -1.144 2.598
H20 -1.212 -2.274 1.347
H21 -2.445 -1.119 0.957
H22 -1.565 1.370 0.751
H23 -1.056 1.117 2.388
H24 0.597 2.104 0.179
H25 -0.001 3.157 1.539

## CC(=O)C[C@H](O)[C@H](O)C(C)=O

26.3 kJ/mol higher:
Positions:
C1 -2.768 -1.925 -0.193
C2 -1.439 -1.402 -0.727
O3 -0.494 -2.150 -0.890
C4 -1.302 0.067 -0.938
C5 0.083 0.651 -0.679
O6 1.025 0.086 -1.630
C7 0.515 0.363 0.786
O8 -0.587 0.599 1.622
C9 1.718 1.220 1.163
C10 2.979 1.133 0.450
O11 1.548 2.020 2.063
H12 -3.561 -1.525 -0.769
H13 -2.798 -3.035 -0.182
H14 -2.888 -1.536 0.801
H15 -2.055 0.620 -0.324
H16 -1.546 0.295 -1.998
H17 0.087 1.692 -0.849
H18 0.873 -0.899 -1.575
H19 0.838 -0.692 0.828
H20 -0.232 1.271 2.255
H21 2.849 1.432 -0.577
H22 3.359 0.078 0.440
H23 3.753 1.758 0.907

Relaxed:
Positions:
C1 -2.731 -1.923 -0.190
C2 -1.425 -1.407 -0.712
O3 -0.484 -2.149 -0.936
C4 -1.316 0.083 -0.948
C5 0.088 0.620 -0.692
O6 1.031 0.080 -1.593
C7 0.513 0.357 0.768
O8 -0.565 0.598 1.635
C9 1.691 1.233 1.178
C10 2.992 1.108 0.449
O11 1.529 2.010 2.097
H12 -3.556 -1.529 -0.785
H13 -2.741 -3.008 -0.195
H14 -2.861 -1.551 0.827
H15 -2.042 0.610 -0.334
H16 -1.567 0.264 -1.998
H17 0.075 1.699 -0.863
H18 0.879 -0.875 -1.584
H19 0.826 -0.691 0.837
H20 -0.241 1.267 2.258
H21 2.861 1.402 -0.591
H22 3.312 0.068 0.433
H23 3.736 1.731 0.935

## C[Si](C)(C)C(=S)CS(C)(=O)=O

967.5 kJ/mol higher:
Positions:
C1 1.717 1.532 -0.380
Si2 -0.001 1.055 -1.057
C3 0.601 -0.428 -2.109
C4 -0.805 2.244 -1.949
C5 -0.865 0.315 0.195
S6 -2.506 -0.372 -0.411
C7 -0.562 0.116 1.673
S8 0.591 -1.568 1.859
C9 -0.831 -2.863 1.761
O10 1.352 -1.479 0.932
O11 0.965 -1.433 3.301
H12 1.398 2.543 0.427
H13 2.454 1.996 -0.951
H14 2.400 0.904 0.352
H15 1.411 -0.135 -3.025
H16 -0.173 -1.016 -2.688
H17 1.246 -0.977 -1.686
H18 -0.155 2.893 -2.690
H19 -1.810 1.797 -2.398
H20 -0.978 3.050 -1.182
H21 -1.626 -0.038 2.533
H22 0.035 0.873 2.087
H23 -1.363 -2.811 0.911
H24 -0.187 -3.597 1.878
H25 -1.622 -2.550 2.708

Relaxed:
Positions:
C1 1.686 1.605 -0.200
Si2 0.172 0.935 -1.055
C3 0.589 -0.424 -2.252
C4 -0.753 2.312 -1.904
C5 -1.025 0.214 0.249
S6 -2.523 -0.227 -0.216
C7 -0.612 0.042 1.686
S8 0.360 -1.443 1.942
C9 -0.805 -2.757 1.784
O10 1.301 -1.546 0.863
O11 0.821 -1.412 3.297
H12 1.430 2.382 0.524
H13 2.353 2.058 -0.935
H14 2.232 0.816 0.313
H15 1.229 -0.044 -3.050
H16 -0.320 -0.822 -2.706
H17 1.112 -1.234 -1.745
H18 -0.130 2.763 -2.679
H19 -1.663 1.937 -2.372
H20 -1.032 3.098 -1.201
H21 -1.463 -0.019 2.362
H22 0.071 0.828 2.017
H23 -1.263 -2.722 0.800
H24 -0.223 -3.667 1.906
H25 -1.548 -2.669 2.571